Isomers (calculated, isolated molecules, 298.15 K, ±0.3 kcal/mol):

**C8H14ClFN2O7S**

isomer                                                          enthalpy above the lowest of these (kcal/mol)
NS(=O)(=O)[C@@H]1CO[C@H](F)[C@@H](O)C[C@@H](NOC(=O)O)[C@H]1Cl   0.0
NS(=O)(=O)[C@@H]1CO[C@@H](F)[C@H](O)C[C@@H](NOC(=O)O)[C@@H]1Cl  3.1
NS(=O)(=O)[C@@H]1CO[C@@H](F)[C@H](O)C[C@H](NOC(=O)O)[C@H]1Cl    4.8
NS(=O)(=O)[C@@H]1CO[C@@H](F)[C@@H](O)C[C@@H](NOC(=O)O)[C@H]1Cl  6.2

**C4H4N2O3**

isomer                         enthalpy above the lowest of these (kcal/mol)
N#CCC(=O)C[N+](=O)[O-]         0.0
N#C/C=C/[C@@H](O)[N+](=O)[O-]  6.7

**C15H29NO4S**

isomer                                                    enthalpy above the lowest of these (kcal/mol)
CC(C)(C)C1(S(=O)(=O)[C@@H]2CC[C@H](O)C[C@@H](N)O2)CCCC1   0.0
CC(C)(C)C1(S(=O)(=O)[C@@H]2CC[C@@H](O)C[C@@H](N)O2)CCCC1  2.9
CC(C)(C)C1(S(=O)(=O)[C@@H]2CC[C@@H](O)C[C@H](N)O2)CCCC1   3.5
CC(C)(C)C1(S(=O)(=O)[C@@H]2CC[C@H](O)C[C@H](N)O2)CCCC1    3.8